A distorted molecule, computed positions (Å), relaxed positions (Å), forces (eV/Å, ±0.009) and work on the way back, half of force times distance (eV). Atoms in the order of the SMILES, hydrogens last

# CC[C@@H]1C=C[C@@H](CC(=O)O)C=C1

26
positions, relaxed positions, forces, work
C 0.340 1.051 -3.020 0.340 1.051 -3.020 0.024 0.018 0.034 0.000
C -1.105 0.707 -2.691 -1.105 0.707 -2.691 0.235 -0.312 -0.049 0.000
C -1.292 0.124 -1.278 -1.292 0.124 -1.278 -0.998 3.793 0.995 0.000
C -0.878 1.107 -0.225 -0.878 1.107 -0.225 -0.604 1.559 0.125 0.000
C 0.025 0.860 0.724 0.025 0.860 0.724 0.050 -0.024 0.048 0.000
C 0.721 -0.459 0.888 0.721 -0.459 0.888 0.952 -0.104 1.113 0.000
C 0.435 -1.061 2.267 0.435 -1.061 2.267 0.054 0.141 0.040 0.000
C 1.044 -0.274 3.395 1.044 -0.274 3.395 -0.028 -0.019 0.018 0.000
O 1.864 0.600 3.289 1.864 0.600 3.289 -0.002 0.000 0.004 0.000
O 0.570 -0.679 4.592 0.570 -0.679 4.592 0.011 0.018 0.026 0.000
C 0.326 -1.437 -0.178 0.326 -1.437 -0.178 6.095 -0.994 6.871 0.000
C -0.504 -0.952 -0.908 -0.573 -1.182 -1.127 -6.267 -6.303 -11.323 2.181
H 0.423 1.456 -4.027 0.423 1.456 -4.027 -0.005 -0.011 0.001 0.000
H 0.734 1.791 -2.324 0.734 1.791 -2.324 -0.009 -0.004 -0.012 0.000
H 0.976 0.168 -2.955 0.976 0.168 -2.955 -0.018 -0.016 -0.014 0.000
H -1.727 1.600 -2.780 -1.727 1.600 -2.780 -0.016 -0.042 0.117 0.000
H -1.488 -0.016 -3.415 -1.488 -0.016 -3.415 0.020 -0.051 0.038 0.000
H -2.367 -0.065 -1.164 -2.367 -0.065 -1.164 0.188 -0.288 0.050 0.000
H -1.341 2.087 -0.270 -1.341 2.087 -0.270 0.053 0.127 0.139 0.000
H 0.286 1.635 1.435 0.286 1.635 1.435 -0.018 -0.032 -0.028 0.000
H 1.801 -0.290 0.838 1.801 -0.290 0.838 0.036 0.083 0.064 0.000
H -0.638 -1.145 2.439 -0.638 -1.145 2.439 -0.018 -0.015 0.008 0.000
H 0.841 -2.073 2.337 0.841 -2.073 2.337 0.016 -0.021 -0.006 0.000
H 1.024 -0.144 5.256 1.024 -0.144 5.256 -0.005 -0.012 -0.001 0.000
H 0.806 -2.409 -0.146 0.806 -2.409 -0.146 -0.375 0.108 -0.395 0.000
H -0.805 -1.949 -1.858 -0.805 -1.949 -1.858 0.629 2.399 2.134 0.000

Sum of the work: 2.181 eV. Energy above the relaxed shape: 2.609 eV